Enthalpies of isomers (computed, isolated molecules, 298.15 K)

C10H9F3S (±1 kJ/mol):

isomer: enthalpy above the lowest of these (kJ/mol)
C/C(S)=C/c1ccc(C(F)(F)F)cc1: 0.0
C/C(S)=C\c1ccc(C(F)(F)F)cc1: 4.4

C12H12ClNO2 (±1.1 kJ/mol):

C=CC/C=N/OC(=O)Cc1ccc(Cl)cc1: 0.0
C=CC/C=N\OC(=O)Cc1ccc(Cl)cc1: 3.1

C10H17NO2S (±1 kJ/mol):

NC(=O)[C@H]1CS[C@@H]2OCCCCC[C@@H]21: 0.0
NC(=O)[C@H]1CS[C@H]2OCCCCC[C@@H]21: 2.7
NC(=O)[C@H]1CS[C@H]2OCCCCC[C@H]21: 2.8
NC(=O)[C@H]1CS[C@@H]2OCCCCC[C@H]21: 8.1

C9H17N5O4 (±3 kJ/mol):

CCOCc1nc(N)c([C@](CO)(NO)C(N)=O)[nH]1: 0.0
CN(N)[C@H]1CC[C@@](C#N)(C(=O)O[C@H](O)NO)CN1: 141.5
CO[C@H]1CCN[C@@H]1CO[C@@H](CO)Nc1nnno1: 188.7
N#CN(N)[C@H]1COC[C@H](CN)[C@]1(CCO)[N+](=O)[O-]: 368.5

C8H14OS (±1.9 kJ/mol):

CC(=O)C(=S)CC(C)(C)C: 0.0
OCCCC(=S)C1CCC1: 99.9
COCCC(=S)C1CCC1: 139.7

C10H11FN2O (±1 kJ/mol):

NC[C@H]1C(=O)N[C@@H]1c1ccc(F)cc1: 0.0
NC[C@H]1C(=O)N[C@H]1c1ccc(F)cc1: 6.1

C17H20Br2F3NS (±1.4 kJ/mol):

CS[C@H]1CCC[C@H](Br)N1C[C@]1(Br)Cc2c(C(F)(F)F)cc(C)cc21: 0.0
CS[C@H]1CCC[C@@H](Br)N1C[C@]1(Br)Cc2c(C(F)(F)F)cc(C)cc21: 0.9
CS[C@H]1CCC[C@H](Br)N1C[C@@]1(Br)Cc2c(C(F)(F)F)cc(C)cc21: 3.5
CS[C@H]1CCC[C@@H](Br)N1C[C@@]1(Br)Cc2c(C(F)(F)F)cc(C)cc21: 6.6

C6H15O2P (±0.8 kJ/mol):

C[C@H](O)[C@@H](O)CP(C)C: 0.0
C[C@H](O)[C@H](O)CP(C)C: 0.1